## Isomers (computed, gas phase, 298.15 K)

### C8H13P (±0.4 kcal/mol)

isomer,ΔH relative to the lowest isomer listed (kcal/mol)
C=CCC=C=CP(C)C,0.0
CP(C)C=C=CC1CC1,5.3
CP(C)C1=C[C@H]1C1CC1,23.2

### C7H10O2 (±0.19 kcal/mol)

isomer,ΔH relative to the lowest isomer listed (kcal/mol)
C=C[C@H]1C[C@H]1OC(C)=O,0.0
C=C[C@H]1C[C@@H]1OC(C)=O,0.1